Conformers, calculated (gas phase, atoms numbered as in the SMILES, hydrogens last, ±0.1 kcal/mol)

C#Cc1ccnc(/C(=N\c2csnn2)OC)n1

conformer,shape,energy above the lowest (kcal/mol)
1,N6-C7-C8-N9 -130°; C8-N9-C10-C11 -139°; C7-C8-O15-C16 -179°,0.00
2,N6-C7-C8-N9 -50°; C8-N9-C10-C11 140°; C7-C8-O15-C16 178°,0.21

CCCN(C)/C=C/c1ccc(F)cc1

conformer,shape,energy above the lowest (kcal/mol)
1,C1-C2-C3-N4 61°; C2-C3-N4-C5 62°; C3-N4-C6-C7 155°; C6-C7-C8-C9 158°,0.00
2,C1-C2-C3-N4 -179°; C2-C3-N4-C5 -68°; C3-N4-C6-C7 -150°; C6-C7-C8-C9 -158°,0.04
3,C1-C2-C3-N4 -61°; C2-C3-N4-C5 -64°; C3-N4-C6-C7 -159°; C6-C7-C8-C9 -21°,0.29
4,C1-C2-C3-N4 179°; C2-C3-N4-C5 69°; C3-N4-C6-C7 155°; C6-C7-C8-C9 -159°,0.45
5,C1-C2-C3-N4 -178°; C2-C3-N4-C5 -73°; C3-N4-C6-C7 7°; C6-C7-C8-C9 -25°,0.95